# Enthalpies of homolysis, computed (isolated molecules, 298.15 K, ±0.4 kcal/mol)

## CB(C)CN(C)C

bond: radicals formed; enthalpy of homolysis (kcal/mol)
- C-N: [CH2]B(C)C + C[N]C; 71.3
- C-H: CB(C)[CH]N(C)C + hydrogen atom ([H]); 76.2
- C-N: C[N]CB(C)C + methyl radical ([CH3]); 76.8
- C-B: C[B]C + [CH2]N(C)C; 92.2
- C-H: [CH2]N(C)CB(C)C + hydrogen atom ([H]); 92.3
- C-H: [CH2]B(C)CN(C)C + hydrogen atom ([H]); 95.9
- C-B: methyl radical ([CH3]) + C[B]CN(C)C; 104.0

## CB(C)C[N+](=O)[O-]

- C-N: [CH2]B(C)C + O=[N+][O-]; 57.4
- C-H: CB(C)[CH][N+](=O)[O-] + hydrogen atom ([H]); 96.2
- C-H: [CH2]B(C)C[N+](=O)[O-] + hydrogen atom ([H]); 96.4
- C-B: methyl radical ([CH3]) + C[B]C[N+](=O)[O-]; 104.9
- C-B: C[B]C + [CH2][N+](=O)[O-]; 105.3

## CB(C)C[Si](C)(C)C

- C-Si: [CH2]B(C)C + C[Si](C)C; 89.7
- C-Si: CB(C)C[Si](C)C + methyl radical ([CH3]); 91.8
- C-H: [CH2]B(C)C[Si](C)(C)C + hydrogen atom ([H]); 96.1
- C-H: CB(C)[CH][Si](C)(C)C + hydrogen atom ([H]); 98.6
- C-H: [CH2][Si](C)(C)CB(C)C + hydrogen atom ([H]); 101.4
- C-B: methyl radical ([CH3]) + C[B]C[Si](C)(C)C; 103.1
- C-B: C[B]C + [CH2][Si](C)(C)C; 105.4

## CB(C)Cc1ccco1

- C-H: CB(C)[CH]c1ccco1 + hydrogen atom ([H]); 79.1
- C-B: C[B]C + [CH2]c1ccco1; 88.0
- C-H: [CH2]B(C)Cc1ccco1 + hydrogen atom ([H]); 96.1
- C-B: methyl radical ([CH3]) + C[B]Cc1ccco1; 104.3
- C-C: [CH2]B(C)C + [c]1ccco1; 106.7
- C-H: CB(C)Cc1c[c]co1 + hydrogen atom ([H]); 119.6
- C-H: CB(C)Cc1cc[c]o1 + hydrogen atom ([H]); 119.7
- C-H: CB(C)Cc1[c]cco1 + hydrogen atom ([H]); 119.8

## CB(C)Cc1cccs1

- C-H: CB(C)[CH]c1cccs1 + hydrogen atom ([H]); 79.5
- C-B: C[B]C + [CH2]c1cccs1; 88.0
- C-H: [CH2]B(C)Cc1cccs1 + hydrogen atom ([H]); 96.0
- C-C: [CH2]B(C)C + [c]1cccs1; 102.0
- C-B: methyl radical ([CH3]) + C[B]Cc1cccs1; 104.1
- C-H: CB(C)Cc1c[c]cs1 + hydrogen atom ([H]); 115.0
- C-H: CB(C)Cc1[c]ccs1 + hydrogen atom ([H]); 115.1
- C-H: CB(C)Cc1cc[c]s1 + hydrogen atom ([H]); 117.6

## CCCB(C)C

- C-C: ethyl radical ([CH2]C) + [CH2]B(C)C; 81.0
- C-C: methyl radical ([CH3]) + [CH2]CB(C)C; 85.4
- C-H: CC[CH]B(C)C + hydrogen atom ([H]); 91.4
- C-H: C[CH]CB(C)C + hydrogen atom ([H]); 94.4
- C-H: [CH2]B(C)CCC + hydrogen atom ([H]); 96.2
- C-B: [CH2]CC + C[B]C; 100.7
- C-H: [CH2]CCB(C)C + hydrogen atom ([H]); 101.3
- C-B: C[B]CCC + methyl radical ([CH3]); 103.2

## COCCB(C)C

- C-C: [CH2]OC + [CH2]B(C)C; 79.8
- C-O: methoxy radical (C[O]) + [CH2]CB(C)C; 82.7
- C-O: methyl radical ([CH3]) + CB(C)CC[O]; 84.2
- C-H: CO[CH]CB(C)C + hydrogen atom ([H]); 91.4
- C-H: COC[CH]B(C)C + hydrogen atom ([H]); 92.4
- C-H: [CH2]OCCB(C)C + hydrogen atom ([H]); 95.9
- C-H: [CH2]B(C)CCOC + hydrogen atom ([H]); 96.0
- C-B: [CH2]COC + C[B]C; 102.4
- C-B: C[B]CCOC + methyl radical ([CH3]); 103.8

## C=C(C)CCOC(C)=O

- C-C: [CH2]C(=C)C + [CH2]OC(C)=O; 76.9
- C-H: C=C(C)[CH]COC(C)=O + hydrogen atom ([H]); 88.5
- C-H: [CH2]C(=C)CCOC(C)=O + hydrogen atom ([H]); 88.9
- C-O: [CH2]CC(=C)C + CC([O])=O; 89.8
- C-C: C=C(C)CCO[C]=O + methyl radical ([CH3]); 94.5
- C-H: C=C(C)C[CH]OC(C)=O + hydrogen atom ([H]); 98.7
- C-H: [CH2]C(=O)OCCC(=C)C + hydrogen atom ([H]); 98.7
- C-C: C=[C]C + [CH2]COC(C)=O; 99.9
- C-C: C=[C]CCOC(C)=O + methyl radical ([CH3]); 100.2
- C-O: C=C(C)CC[O] + acetyl radical (C[C]=O); 100.7
- C-H: [CH]=C(C)CCOC(C)=O + hydrogen atom ([H]); 112.2